Tautomeric equilibria, computed (gas phase, 298.15 K, machine-learned potential, ±2 kJ/mol):

{"tautomer_a": "O=C(O)c1ccc2[nH]c(F)nc2c1", "tautomer_b": "O=C(O)c1ccc2nc(F)[nH]c2c1", "delta_h_a_to_b_kj_per_mol": -1, "delta_g_a_to_b_kj_per_mol": -1}
{"tautomer_a": "OC(O)=c1ccc2c(c1)N=C(F)N=2", "tautomer_b": "O=C(O)c1ccc2nc(F)[nH]c2c1", "delta_h_a_to_b_kj_per_mol": -153, "delta_g_a_to_b_kj_per_mol": -153}
{"tautomer_a": "O=C(O)C1C=CC2=NC(F)=NC2=C1", "tautomer_b": "O=C(O)c1ccc2nc(F)[nH]c2c1", "delta_h_a_to_b_kj_per_mol": -139, "delta_g_a_to_b_kj_per_mol": -138}
{"tautomer_a": "O=C(CCl)Cc1ccccc1", "tautomer_b": "OC(=CCl)Cc1ccccc1", "delta_h_a_to_b_kj_per_mol": 26, "delta_g_a_to_b_kj_per_mol": 27}
{"tautomer_a": "OC(=Cc1ccccc1)CCl", "tautomer_b": "OC(=CCl)Cc1ccccc1", "delta_h_a_to_b_kj_per_mol": 0, "delta_g_a_to_b_kj_per_mol": 0}
{"tautomer_a": "NC(O)=C1C=C(O)N(F)C1", "tautomer_b": "NC(=O)C1CC(=O)N(F)C1", "delta_h_a_to_b_kj_per_mol": -144, "delta_g_a_to_b_kj_per_mol": -144}
{"tautomer_a": "NC(O)=C1CC(=O)N(F)C1", "tautomer_b": "NC(=O)C1CC(=O)N(F)C1", "delta_h_a_to_b_kj_per_mol": -95, "delta_g_a_to_b_kj_per_mol": -94}
{"tautomer_a": "NC(=O)C1C=C(O)N(F)C1", "tautomer_b": "NC(=O)C1CC(=O)N(F)C1", "delta_h_a_to_b_kj_per_mol": -61, "delta_g_a_to_b_kj_per_mol": -62}
{"tautomer_a": "N=C(O)C1C=C(O)N(F)C1", "tautomer_b": "NC(=O)C1CC(=O)N(F)C1", "delta_h_a_to_b_kj_per_mol": -111, "delta_g_a_to_b_kj_per_mol": -112}
{"tautomer_a": "C=C(O)OC1CCCC1C(C)C", "tautomer_b": "CC(=O)OC1CCCC1C(C)C", "delta_h_a_to_b_kj_per_mol": -113, "delta_g_a_to_b_kj_per_mol": -115}
{"tautomer_a": "NC(C=[N+]([O-])O)c1ccccc1", "tautomer_b": "NC(C[N+](=O)[O-])c1ccccc1", "delta_h_a_to_b_kj_per_mol": -53, "delta_g_a_to_b_kj_per_mol": -52}
{"tautomer_a": "CCOC(=O)NC=C(N)O", "tautomer_b": "CCOC(=O)NCC(N)=O", "delta_h_a_to_b_kj_per_mol": -86, "delta_g_a_to_b_kj_per_mol": -89}
{"tautomer_a": "CCOC(=O)NCC(=N)O", "tautomer_b": "CCOC(=O)NCC(N)=O", "delta_h_a_to_b_kj_per_mol": -49, "delta_g_a_to_b_kj_per_mol": -52}
{"tautomer_a": "CCOC(O)=NC=C(N)O", "tautomer_b": "CCOC(=O)NCC(N)=O", "delta_h_a_to_b_kj_per_mol": -154, "delta_g_a_to_b_kj_per_mol": -154}
{"tautomer_a": "CCOC(O)=NCC(=N)O", "tautomer_b": "CCOC(=O)NCC(N)=O", "delta_h_a_to_b_kj_per_mol": -129, "delta_g_a_to_b_kj_per_mol": -129}
{"tautomer_a": "CC(=O)OC1=C(O)CCC(=[N+]([O-])O)C1", "tautomer_b": "CC(=O)OC1CC([N+](=O)[O-])CCC1=O", "delta_h_a_to_b_kj_per_mol": -82, "delta_g_a_to_b_kj_per_mol": -79}
{"tautomer_a": "CC(=O)OC1CC(=[N+]([O-])O)CC=C1O", "tautomer_b": "CC(=O)OC1CC([N+](=O)[O-])CCC1=O", "delta_h_a_to_b_kj_per_mol": -73, "delta_g_a_to_b_kj_per_mol": -73}
{"tautomer_a": "C=C(O)OC1=C(O)CCC(=[N+]([O-])O)C1", "tautomer_b": "CC(=O)OC1CC([N+](=O)[O-])CCC1=O", "delta_h_a_to_b_kj_per_mol": -184, "delta_g_a_to_b_kj_per_mol": -183}
{"tautomer_a": "C=C(O)OC1CC(=[N+]([O-])O)CC=C1O", "tautomer_b": "CC(=O)OC1CC([N+](=O)[O-])CCC1=O", "delta_h_a_to_b_kj_per_mol": -188, "delta_g_a_to_b_kj_per_mol": -193}
{"tautomer_a": "C=C1N=C(C#CC)C=CN1", "tautomer_b": "CC#Cc1ccnc(C)n1", "delta_h_a_to_b_kj_per_mol": -101, "delta_g_a_to_b_kj_per_mol": -102}
{"tautomer_a": "C=C1N=CC=C(C#CC)N1", "tautomer_b": "CC#Cc1ccnc(C)n1", "delta_h_a_to_b_kj_per_mol": -97, "delta_g_a_to_b_kj_per_mol": -98}
{"tautomer_a": "C=C(O)OCC(=O)CN(C)C", "tautomer_b": "CC(=O)OCC(=O)CN(C)C", "delta_h_a_to_b_kj_per_mol": -103, "delta_g_a_to_b_kj_per_mol": -108}
{"tautomer_a": "C=C(O)OCC(O)=CN(C)C", "tautomer_b": "CC(=O)OCC(=O)CN(C)C", "delta_h_a_to_b_kj_per_mol": -139, "delta_g_a_to_b_kj_per_mol": -138}
{"tautomer_a": "C=C(O)OC=C(O)CN(C)C", "tautomer_b": "CC(=O)OCC(=O)CN(C)C", "delta_h_a_to_b_kj_per_mol": -149, "delta_g_a_to_b_kj_per_mol": -150}
{"tautomer_a": "CC(=O)OC=C(O)CN(C)C", "tautomer_b": "CC(=O)OCC(=O)CN(C)C", "delta_h_a_to_b_kj_per_mol": -37, "delta_g_a_to_b_kj_per_mol": -36}
{"tautomer_a": "C#CCC#CC=[N+]([O-])O", "tautomer_b": "C#CCC#CC[N+](=O)[O-]", "delta_h_a_to_b_kj_per_mol": -29, "delta_g_a_to_b_kj_per_mol": -29}
{"tautomer_a": "COc1ccc(C=C(O)OCOC(F)(F)F)cc1", "tautomer_b": "COc1ccc(CC(=O)OCOC(F)(F)F)cc1", "delta_h_a_to_b_kj_per_mol": -90, "delta_g_a_to_b_kj_per_mol": -92}
{"tautomer_a": "CCC(O)c1c[nH]nn1", "tautomer_b": "CCC(O)c1cn[nH]n1", "delta_h_a_to_b_kj_per_mol": -13, "delta_g_a_to_b_kj_per_mol": -13}
{"tautomer_a": "CCC(O)c1cnn[nH]1", "tautomer_b": "CCC(O)c1cn[nH]n1", "delta_h_a_to_b_kj_per_mol": -14, "delta_g_a_to_b_kj_per_mol": -15}